# Computed electron affinities of radicals (isolated molecules, 298.15 K, ±0.02 eV)

radical,anion,electron affinity (eV)
C=CC[N]C(=O)OCO,C=CC[N-]C(=O)OCO,3.128
C=CCOC(=O)[N]CF,C=CCOC(=O)[N-]CF,3.158
C=CCOC(=O)[N]CN,C=CCOC(=O)[N-]CN,2.891
C=CCOC(=O)NC[NH],C=CCOC(=O)NC[NH-],1.459
C=CCOC(=O)[N]CS,C=CCOC(=O)[N-]CS,3.101
C=CCOC(=O)NC[S],C=CCOC(=O)NC[S-],2.540
CCC[N]C(=O)OC,CCC[N-]C(=O)OC,2.615
CCC[N]C(=O)OCC,CCC[N-]C(=O)OCC,2.652
CCC[N]C(=O)OCF,CCC[N-]C(=O)OCF,2.982
CCC[N]C(=O)OCO,CCC[N-]C(=O)OCO,2.966
CCC[N]C(=O)OCS,CCC[N-]C(=O)OCS,2.945
CCCNC(=O)OC[S],CCCNC(=O)OC[S-],2.330
CCCOC(=O)[N]C,CCCOC(=O)[N-]C,2.590
CCCOC(=O)[N]CC,CCCOC(=O)[N-]CC,2.611
CCCOC(=O)[N]CN,CCCOC(=O)[N-]CN,2.829
CCCOC(=O)NC[NH],CCCOC(=O)NC[NH-],1.414